Electron affinities of radicals (computed, gas phase, 298.15 K, machine-learned potential, ±0.5 kcal/mol):

radical	anion	electron affinity (kcal/mol)
[O]Cc1ccc([N+](=O)[O-])[nH]1	O=[N+]([O-])c1ccc(C[O-])[nH]1	68.8
O=[N+]([O-])C1=CC=C(CO)[N]1	O=[N+]([O-])c1ccc(CO)[n-]1	80.3
N#Cc1cccc(C(=O)[N]CC(F)(F)F)c1	N#Cc1cccc(C(=O)[N-]CC(F)(F)F)c1	89.4
[CH2]C(=O)c1ccccc1C(=O)OC	[CH2-]C(=O)c1ccccc1C(=O)OC	51.0
[CH2]C(=O)C1CN(S)CCO1	[CH2-]C(=O)C1CN(S)CCO1	48.2
CC(=O)C1CN([S])CCO1	CC(=O)C1CN([S-])CCO1	38.9
[NH]CC1CC(C(=O)O)C(=O)O1	[NH-]CC1CC(C(=O)O)C(=O)O1	42.7
NCC1C[C](C(=O)O)C(=O)O1	NCC1C[C-](C(=O)O)C(=O)O1	71.5
NCC1CC(C([O])=O)C(=O)O1	NCC1CC(C(=O)[O-])C(=O)O1	94.1
[CH2]C(=O)NCc1cccc(C2CO2)c1	[CH2-]C(=O)NCc1cccc(C2CO2)c1	40.6
CC(=O)[N]Cc1cccc(C2CO2)c1	CC(=O)[N-]Cc1cccc(C2CO2)c1	67.9
CCc1ccccc1C#CC[O]	CCc1ccccc1C#CC[O-]	53.2